## Calculated proton affinity by substituent (isolated molecules, 298.15 K, from a machine-learned potential, ±2 kJ/mol)

substituent: molecule, product, proton affinity (kJ/mol)
- nitro: CS(=O)(=O)COC(=O)NC[N+](=O)[O-], CS(=O)(=O)COC(=[OH+])NC[N+](=O)[O-], 823.8
- methylsulfonyl: CS(=O)(=O)CNC(=O)OCS(C)(=O)=O, CS(=O)(=O)CNC(=[OH+])OCS(C)(=O)=O, 846.8
- H: CNC(=O)OCS(C)(=O)=O, CNC(=[OH+])OCS(C)(=O)=O, 872.7
- hydroxymethyl: CS(=O)(=O)COC(=O)NCCO, CS(=O)(=O)COC(=[OH+])NCCO, 883.6
- benzyl: CS(=O)(=O)COC(=O)NCCc1ccccc1, CS(=O)(=O)COC(=[OH+])NCCc1ccccc1, 893.4